**Effects of one substituent, computed (isolated molecules, 298.15 K, from a machine-learned potential, ±2 kJ/mol)**

Bond dissociation enthalpy:

substituent	molecule	product	bond dissociation enthalpy (kJ/mol)
4-aminophenyl	N#CC(N)Cc1ccc(N)cc1	N#C[CH]N + [CH2]c1ccc(N)cc1	262
4-chlorophenyl	N#CC(N)Cc1ccc(Cl)cc1	N#C[CH]N + [CH2]c1ccc(Cl)cc1	262
4-methoxyphenyl	COc1ccc(CC(N)C#N)cc1	[CH2]c1ccc(OC)cc1 + N#C[CH]N	264
cyano	N#CCC(N)C#N	[CH2]C#N + N#C[CH]N	272
carbamoyl	N#CC(N)CC(N)=O	N#C[CH]N + [CH2]C(N)=O	299
chloro	N#CC(N)CCl	N#C[CH]N + [CH2]Cl	300
trimethylsilyl	C[Si](C)(C)CC(N)C#N	[CH2][Si](C)(C)C + N#C[CH]N	303
hydroxy	N#CC(N)CO	N#C[CH]N + [CH2]O	304
acetoxy	CC(=O)OCC(N)C#N	[CH2]OC(C)=O + N#C[CH]N	306
ethyl	CCCC(N)C#N	[CH2]CC + N#C[CH]N	312
2-oxopropyl	CC(=O)CCC(N)C#N	[CH2]CC(C)=O + N#C[CH]N	315
methylsulfonyl	CS(=O)(=O)CC(N)C#N	[CH2]S(C)(=O)=O + N#C[CH]N	317

substituent	molecule	product	bond dissociation enthalpy (kJ/mol)
cyclopropyl	CC(C)(C)c1cc(C2CC2)no1	CC(C)(C)c1[c]c(C2CC2)no1 + [H]	502
phenyl	CC(C)(C)c1cc(-c2ccccc2)no1	CC(C)(C)c1[c]c(-c2ccccc2)no1 + [H]	503
isopropyl	CC(C)c1cc(C(C)(C)C)on1	CC(C)c1[c]c(C(C)(C)C)on1 + [H]	504
vinyl	C=Cc1cc(C(C)(C)C)on1	C=Cc1[c]c(C(C)(C)C)on1 + [H]	505
acetoxy	CC(=O)Oc1cc(C(C)(C)C)on1	CC(=O)Oc1[c]c(C(C)(C)C)on1 + [H]	508
aminomethyl	CC(C)(C)c1cc(CN)no1	CC(C)(C)c1[c]c(CN)no1 + [H]	508
mercapto	CC(C)(C)c1cc(S)no1	CC(C)(C)c1[c]c(S)no1 + [H]	508
ethynyl	C#Cc1cc(C(C)(C)C)on1	C#Cc1[c]c(C(C)(C)C)on1 + [H]	510
chloro	CC(C)(C)c1cc(Cl)no1	CC(C)(C)c1[c]c(Cl)no1 + [H]	512
methoxycarbonyl	COC(=O)c1cc(C(C)(C)C)on1	COC(=O)c1[c]c(C(C)(C)C)on1 + [H]	512
formyl	CC(C)(C)c1cc(C=O)no1	CC(C)(C)c1[c]c(C=O)no1 + [H]	513
carboxy	CC(C)(C)c1cc(C(=O)O)no1	CC(C)(C)c1[c]c(C(=O)O)no1 + [H]	515

Proton affinity:

substituent	molecule	product	proton affinity (kJ/mol)
cyano	CC#CCOC(=O)OCC#N	CC#CCOC(=O)[OH+]CC#N	703
H	CC#CCOC(=O)OC	CC#CCOC(=O)[OH+]C	747
silyl	CC#CCOC(=O)OC[SiH3]	CC#CCOC(=O)[OH+]C[SiH3]	758
formyl	CC#CCOC(=O)OCC=O	CC#CCOC(=O)[OH+]CC=O	761
methyl	CC#CCOC(=O)OCC	CC#CCOC(=O)[OH+]CC	764
ethyl	CC#CCOC(=O)OCCC	CC#CCOC(=O)[OH+]CCC	770